Computed positions (Å) and forces (eV/Å, ±0.009), a distorted molecule. Atoms in the order of the SMILES, hydrogens last

# O=C/C=C\OP(=O)(O)O

Energy above the relaxed shape: 0.242 eV

| atom | x (Å) | y (Å) | z (Å) | Fx (eV/Å) | Fy (eV/Å) | Fz (eV/Å) |
| --- | --- | --- | --- | --- | --- | --- |
| O1 | 1.576 | 1.321 | -0.714 | -1.642 | 1.548 | -0.469 |
| C2 | 2.152 | 0.318 | -0.410 | 1.884 | -0.881 | -0.119 |
| C3 | 1.572 | -0.963 | -0.026 | 1.814 | -0.480 | -0.215 |
| C4 | 0.411 | -1.099 | 0.582 | -0.797 | -1.262 | 0.102 |
| O5 | -0.389 | -0.072 | 0.894 | -0.608 | 0.791 | 0.027 |
| P6 | -1.671 | 0.266 | -0.053 | -2.042 | -1.451 | 3.045 |
| O7 | -2.492 | -0.913 | -0.312 | 0.438 | 0.411 | -0.200 |
| O8 | -1.086 | 1.026 | -1.194 | 1.243 | 1.370 | -2.053 |
| O9 | -2.427 | 1.361 | 0.839 | 1.807 | 0.189 | -1.265 |
| H10 | 3.260 | 0.379 | -0.486 | -0.269 | -0.471 | 0.284 |
| H11 | 2.247 | -1.839 | -0.106 | -0.701 | 0.643 | -0.011 |
| H12 | 0.047 | -2.092 | 0.853 | -0.007 | 0.304 | 0.110 |
| H13 | -0.137 | 1.282 | -1.105 | -0.055 | -0.036 | 0.101 |
| H14 | -3.145 | 0.991 | 1.310 | -1.067 | -0.676 | 0.664 |